**Conformers of CC(=O)[C@H]1S[C@H]([N+](=O)[O-])CC[C@@H]1S, computed (gas phase, atoms numbered as in the SMILES, hydrogens last, machine-learned potential, ±0.4 kJ/mol)**

conformer: shape | energy above the lowest (kJ/mol)
- 1: C1-C2-C4-S5 82°; S5-C6-N7-O8 -31°; C11-C12-S13-H24 165°; C2 on C4 equatorial; N7 on C6 axial; S13 on C12 equatorial | 0.00
- 2: C1-C2-C4-S5 99°; S5-C6-N7-O8 -38°; C11-C12-S13-H24 -49°; C2 on C4 equatorial; N7 on C6 axial; S13 on C12 equatorial | 2.65
- 3: C1-C2-C4-S5 81°; S5-C6-N7-O8 -10°; C11-C12-S13-H24 -77°; C2 on C4 axial; N7 on C6 equatorial; S13 on C12 axial | 9.21
- 4: C1-C2-C4-S5 -71°; S5-C6-N7-O8 -37°; C11-C12-S13-H24 -175°; C2 on C4 equatorial; N7 on C6 axial; S13 on C12 equatorial | 14.08